## Bond dissociation enthalpy by substituent, computed (gas phase, 298.15 K, machine-learned potential, ±2 kJ/mol)

substituent	molecule	product	bond dissociation enthalpy (kJ/mol)
dimethylamino	CN(C)CC(=O)CC(C)(C)C	CN(C)C[C]=O + [CH2]C(C)(C)C	343
tert-butyl	CC(C)(C)CC(=O)CC(C)(C)C	[CH2]C(C)(C)C + CC(C)(C)C[C]=O	344
bromo	CC(C)(C)CC(=O)CBr	[CH2]C(C)(C)C + O=[C]CBr	347
amino	CC(C)(C)CC(=O)CN	[CH2]C(C)(C)C + NC[C]=O	348
ethyl	CCCC(=O)CC(C)(C)C	CCC[C]=O + [CH2]C(C)(C)C	349
isopropyl	CC(C)CC(=O)CC(C)(C)C	CC(C)C[C]=O + [CH2]C(C)(C)C	349
vinyl	C=CCC(=O)CC(C)(C)C	C=CC[C]=O + [CH2]C(C)(C)C	349
chloro	CC(C)(C)CC(=O)CCl	[CH2]C(C)(C)C + O=[C]CCl	350
aminomethyl	CC(C)(C)CC(=O)CCN	[CH2]C(C)(C)C + NCC[C]=O	351
trifluoromethyl	CC(C)(C)CC(=O)CC(F)(F)F	[CH2]C(C)(C)C + O=[C]CC(F)(F)F	353
formyl	CC(C)(C)CC(=O)CC=O	[CH2]C(C)(C)C + O=[C]CC=O	353
methoxycarbonyl	COC(=O)CC(=O)CC(C)(C)C	COC(=O)C[C]=O + [CH2]C(C)(C)C	353
hydroxymethyl	CC(C)(C)CC(=O)CCO	[CH2]C(C)(C)C + O=[C]CCO	354
fluoro	CC(C)(C)CC(=O)CF	[CH2]C(C)(C)C + O=[C]CF	357
carbamoyl	CC(C)(C)CC(=O)CC(N)=O	[CH2]C(C)(C)C + NC(=O)C[C]=O	357
acetoxy	CC(=O)OCC(=O)CC(C)(C)C	CC(=O)OC[C]=O + [CH2]C(C)(C)C	358
nitro	CC(C)(C)CC(=O)C[N+](=O)[O-]	[CH2]C(C)(C)C + O=[C]C[N+](=O)[O-]	360
cyano	CC(C)(C)CC(=O)CC#N	[CH2]C(C)(C)C + N#CC[C]=O	362
acetamido	CC(=O)NCC(=O)CC(C)(C)C	CC(=O)NC[C]=O + [CH2]C(C)(C)C	362
hydroxy	CC(C)(C)CC(=O)CO	[CH2]C(C)(C)C + O=[C]CO	363

substituent	molecule	product	bond dissociation enthalpy (kJ/mol)
dimethylamino	CN(C)COC(=O)CCc1ccccc1	CN(C)CO[C]=O + [CH2]Cc1ccccc1	392
methoxy	COCOC(=O)CCc1ccccc1	COCO[C]=O + [CH2]Cc1ccccc1	393
methyl	CCOC(=O)CCc1ccccc1	CCO[C]=O + [CH2]Cc1ccccc1	395
vinyl	C=CCOC(=O)CCc1ccccc1	C=CCO[C]=O + [CH2]Cc1ccccc1	395
H	COC(=O)CCc1ccccc1	CO[C]=O + [CH2]Cc1ccccc1	396
cyclopropyl	O=C(CCc1ccccc1)OCC1CC1	O=[C]OCC1CC1 + [CH2]Cc1ccccc1	397
tert-butyl	CC(C)(C)COC(=O)CCc1ccccc1	CC(C)(C)CO[C]=O + [CH2]Cc1ccccc1	398
mercapto	O=C(CCc1ccccc1)OCS	O=[C]OCS + [CH2]Cc1ccccc1	399
chloro	O=C(CCc1ccccc1)OCCl	O=[C]OCCl + [CH2]Cc1ccccc1	400
methylthio	CSCOC(=O)CCc1ccccc1	CSCO[C]=O + [CH2]Cc1ccccc1	401
bromo	O=C(CCc1ccccc1)OCBr	O=[C]OCBr + [CH2]Cc1ccccc1	401
trifluoromethyl	O=C(CCc1ccccc1)OCC(F)(F)F	O=[C]OCC(F)(F)F + [CH2]Cc1ccccc1	403
hydroxymethyl	O=C(CCc1ccccc1)OCCO	O=[C]OCCO + [CH2]Cc1ccccc1	403
formyl	O=CCOC(=O)CCc1ccccc1	O=[C]OCC=O + [CH2]Cc1ccccc1	404
carboxy	O=C(O)COC(=O)CCc1ccccc1	O=[C]OCC(=O)O + [CH2]Cc1ccccc1	404
methoxycarbonyl	COC(=O)COC(=O)CCc1ccccc1	COC(=O)CO[C]=O + [CH2]Cc1ccccc1	405
carbamoyl	NC(=O)COC(=O)CCc1ccccc1	NC(=O)CO[C]=O + [CH2]Cc1ccccc1	406
cyano	N#CCOC(=O)CCc1ccccc1	N#CCO[C]=O + [CH2]Cc1ccccc1	407
methylsulfonyl	CS(=O)(=O)COC(=O)CCc1ccccc1	CS(=O)(=O)CO[C]=O + [CH2]Cc1ccccc1	412
nitro	O=C(CCc1ccccc1)OC[N+](=O)[O-]	O=[C]OC[N+](=O)[O-] + [CH2]Cc1ccccc1	413

substituent	molecule	product	bond dissociation enthalpy (kJ/mol)
carbamoyl	NC(=O)c1ccc(OP(=O)(O)O)cc1	NC(=O)c1[c]cc(OP(=O)(O)O)cc1 + [H]	464
tert-butyl	CC(C)(C)c1ccc(OP(=O)(O)O)cc1	CC(C)(C)c1[c]cc(OP(=O)(O)O)cc1 + [H]	467
phenyl	O=P(O)(O)Oc1ccc(-c2ccccc2)cc1	O=P(O)(O)Oc1c[c]c(-c2ccccc2)cc1 + [H]	472
H	O=P(O)(O)Oc1ccccc1 (phenyl phosphate)	O=P(O)(O)Oc1c[c]ccc1 + [H]	472
methoxy	COc1ccc(OP(=O)(O)O)cc1	COc1[c]cc(OP(=O)(O)O)cc1 + [H]	473
formyl	O=Cc1ccc(OP(=O)(O)O)cc1	O=Cc1[c]cc(OP(=O)(O)O)cc1 + [H]	475
trifluoromethyl	O=P(O)(O)Oc1ccc(C(F)(F)F)cc1	O=P(O)(O)Oc1c[c]c(C(F)(F)F)cc1 + [H]	479
chloro	O=P(O)(O)Oc1ccc(Cl)cc1	O=P(O)(O)Oc1c[c]c(Cl)cc1 + [H]	480